Computed bond strengths (gas phase, 298.15 K, some bonds left out, ±0.03 eV):

O=C(c1ccoc1)C1CCOC([N+](=O)[O-])C1

bond	radicals formed	bond dissociation enthalpy (eV)
C-H	O=C(c1[c]coc1)C1CCOC([N+](=O)[O-])C1 + [H]	5.279
C-H	O=C(c1c[c]oc1)C1CCOC([N+](=O)[O-])C1 + [H]	5.224
C-H	O=C(c1[c]occ1)C1CCOC([N+](=O)[O-])C1 + [H]	5.202
C-C	O=[C]C1CCOC([N+](=O)[O-])C1 + [c]1ccoc1	4.668
C-H	O=C(c1ccoc1)C1[CH]COC([N+](=O)[O-])C1 + [H]	4.389
C-H	O=C(c1ccoc1)C1C[CH]OC([N+](=O)[O-])C1 + [H]	4.241
C-H	O=C([C]1CCOC([N+](=O)[O-])C1)c1ccoc1 + [H]	4.000
C-C	O=[C]c1ccoc1 + O=[N+]([O-])C1C[CH]CCO1	3.670

C=COC(C=CN(C)C)c1ccc(Cl)cc1

bond	radicals formed	bond dissociation enthalpy (eV)
C-H	C=COC(C=CN(C)C)c1c[c]c(Cl)cc1 + [H]	4.956
C-H	C=COC(C=CN(C)C)c1[c]cc(Cl)cc1 + [H]	4.896
C-H	[CH]=COC(C=CN(C)C)c1ccc(Cl)cc1 + [H]	4.876
C-H	C=COC([C]=CN(C)C)c1ccc(Cl)cc1 + [H]	4.813
C-H	C=[C]OC(C=CN(C)C)c1ccc(Cl)cc1 + [H]	4.746
C-H	C=COC(C=[C]N(C)C)c1ccc(Cl)cc1 + [H]	4.629
C-O	[CH]=C + CN(C)C=CC([O])c1ccc(Cl)cc1	4.259
C-N	[CH]=CC(OC=C)c1ccc(Cl)cc1 + C[N]C	4.213
C-Cl	C=COC(C=CN(C)C)c1cc[c]cc1 + [Cl]	4.213
C-H	[CH2]N(C)C=CC(OC=C)c1ccc(Cl)cc1 + [H]	3.955
C-C	C=CO[CH]c1ccc(Cl)cc1 + [CH]=CN(C)C	3.847
C-C	C=CO[CH]C=CN(C)C + Clc1cc[c]cc1	3.791
C-H	C=CO[C](C=CN(C)C)c1ccc(Cl)cc1 + [H]	3.296
C-N	C=COC(C=C[N]C)c1ccc(Cl)cc1 + [CH3]	2.936
C-O	C=C[O] + CN(C)C=C[CH]c1ccc(Cl)cc1	1.981

CCCCOP(=O)(O)O

bond	radicals formed	bond dissociation enthalpy (eV)
O-P	CCCCO[P](=O)O + [OH]	5.405
O-H	CCCCOP([O])(=O)O + [H]	5.027
O-P	CCCC[O] + O=[P](O)O	4.905
C-H	[CH2]CCCOP(=O)(O)O + [H]	4.399
C-H	CC[CH]COP(=O)(O)O + [H]	4.338
C-H	C[CH]CCOP(=O)(O)O + [H]	4.282
C-H	CCC[CH]OP(=O)(O)O + [H]	4.274
C-O	[CH2]CCC + [O]P(=O)(O)O	4.069
C-C	[CH2]CC + [CH2]OP(=O)(O)O	3.939
C-C	[CH2]C + [CH2]COP(=O)(O)O	3.906
C-C	[CH3] + [CH2]CCOP(=O)(O)O	3.894